Calculated positions (Å), a relaxed molecule. Atoms in the order of the SMILES, hydrogens last

N/C=C/C=C/B(O)O

Bonds of each atom but hydrogen, with their lengths:
N1: C2 1.383, H9 1.004, H10 1.006
C2: N1 1.383, C3 1.346, H11 1.083
C3: C2 1.346, C4 1.442, H12 1.085
C4: C3 1.442, C5 1.350, H13 1.086
C5: C4 1.350, B6 1.541, H14 1.086
B6: C5 1.541, O7 1.374, O8 1.372
O7: B6 1.374, H15 0.956
O8: B6 1.372, H16 0.957

16
N/C=C/C=C/B(O)O
N -3.274 0.286 1.718
C -2.291 0.213 0.748
C -0.980 0.008 0.972
C -0.009 0.033 -0.094
C 1.319 -0.155 0.056
B 2.302 -0.111 -1.130
O 1.808 0.090 -2.396
O 3.639 -0.272 -0.867
H -4.198 0.030 1.420
H -3.033 -0.112 2.610
H -2.639 0.403 -0.260
H -0.628 -0.177 1.981
H -0.395 0.219 -1.092
H 1.701 -0.335 1.056
H 2.469 0.124 -3.086
H 4.210 -0.244 -1.634